## Proton affinities, calculated (gas phase, 298.15 K, ±1.8 kJ/mol)

### CC(=O)NC1CNCCO1

| ion formed | atom | proton affinity (kJ/mol) |
| --- | --- | --- |
| CC(=O)NC1C[NH2+]CCO1 | N | 980.2 |

### CCc1cnno1

| ion formed | atom | proton affinity (kJ/mol) |
| --- | --- | --- |
| CCc1c[nH+]no1 | N | 828.3 |
| CCc1cn[nH+]o1 | N | 802.7 |

### CC(C)(S)CC#N

| ion formed | atom | proton affinity (kJ/mol) |
| --- | --- | --- |
| CC(C)(S)CC#[NH+] | N | 801.4 |
| CC(C)([SH2+])CC#N | S | 784.2 |